Enthalpies of isomers of C15H22N2 (computed, isolated molecules, 298.15 K, ±0.012 eV):

isomer	relative enthalpy (eV)
c1cc2c(cn1)CCN[C@H]1CCCCCC[C@@H]21	0.000
c1cc2c(cn1)CCN[C@H]1CCCCCC[C@H]21	0.060